Computed bonds broken and formed (isolated molecules, 298.15 K, bond dissociation enthalpies in kcal/mol, ±0.6 kcal/mol)

O=S(=O)(O)OC1CCCC1c1ccccc1 + N → NC1CCCC1OS(=O)(=O)O + c1ccccc1; broken C-C in O=S(=O)(O)OC1CCCC1c1ccccc1 103.0, N-H in N 107.2; formed C-N in NC1CCCC1OS(=O)(=O)O 93.2, C-H in c1ccccc1 112.6; ΔH 210.2 - 205.8 = 4.4 kcal/mol

O=[N+]([O-])C1CCCC1S + N → NC1CCCC1S + O=[NH+][O-]; broken C-N in O=[N+]([O-])C1CCCC1S 59.1, N-H in N 107.2; formed C-N in NC1CCCC1S 84.6, N-H in O=[NH+][O-] 70.4; ΔH 166.3 - 155.0 = 11.3 kcal/mol